**Bond dissociation enthalpy by substituent, computed (gas phase, 298.15 K, ±2 kJ/mol)**

substituent	molecule	product	bond dissociation enthalpy (kJ/mol)
dimethylamino	CN(C)c1ccc(C(C)(C)C)cc1	CN(C)c1c[c]c(C(C)(C)C)cc1 + [H]	464
tert-butyl	CC(C)(C)c1ccc(C(C)(C)C)cc1	CC(C)(C)c1[c]cc(C(C)(C)C)cc1 + [H]	464
isopropyl	CC(C)c1ccc(C(C)(C)C)cc1	CC(C)c1c[c]c(C(C)(C)C)cc1 + [H]	464
aminomethyl	CC(C)(C)c1ccc(CN)cc1	CC(C)(C)c1[c]cc(CN)cc1 + [H]	465
methylthio	CSc1ccc(C(C)(C)C)cc1	CSc1c[c]c(C(C)(C)C)cc1 + [H]	465
amino	CC(C)(C)c1ccc(N)cc1	CC(C)(C)c1[c]cc(N)cc1 + [H]	465
methyl	Cc1ccc(C(C)(C)C)cc1	Cc1c[c]c(C(C)(C)C)cc1 + [H]	465
cyclopropyl	CC(C)(C)c1ccc(C2CC2)cc1	CC(C)(C)c1[c]cc(C2CC2)cc1 + [H]	465
hydroxymethyl	CC(C)(C)c1ccc(CO)cc1	CC(C)(C)c1[c]cc(CO)cc1 + [H]	465
vinyl	C=Cc1ccc(C(C)(C)C)cc1	C=Cc1c[c]c(C(C)(C)C)cc1 + [H]	465
H	CC(C)(C)c1ccccc1	CC(C)(C)c1[c]cccc1 + [H]	465
phenyl	CC(C)(C)c1ccc(-c2ccccc2)cc1	CC(C)(C)c1[c]cc(-c2ccccc2)cc1 + [H]	466
mercapto	CC(C)(C)c1ccc(S)cc1	CC(C)(C)c1[c]cc(S)cc1 + [H]	466
acetyl	CC(=O)c1ccc(C(C)(C)C)cc1	CC(=O)c1c[c]c(C(C)(C)C)cc1 + [H]	466
hydroxy	CC(C)(C)c1ccc(O)cc1	CC(C)(C)c1[c]cc(O)cc1 + [H]	466
bromo	CC(C)(C)c1ccc(Br)cc1	CC(C)(C)c1[c]cc(Br)cc1 + [H]	466
acetamido	CC(=O)Nc1ccc(C(C)(C)C)cc1	CC(=O)Nc1c[c]c(C(C)(C)C)cc1 + [H]	466
cyanomethyl	CC(C)(C)c1ccc(CC#N)cc1	CC(C)(C)c1[c]cc(CC#N)cc1 + [H]	467
carboxy	CC(C)(C)c1ccc(C(=O)O)cc1	CC(C)(C)c1[c]cc(C(=O)O)cc1 + [H]	467
cyano	CC(C)(C)c1ccc(C#N)cc1	CC(C)(C)c1[c]cc(C#N)cc1 + [H]	468

substituent	molecule	product	bond dissociation enthalpy (kJ/mol)
vinyl	C=CCC(C)CC(F)(F)F	C=C[CH]C(C)CC(F)(F)F + [H]	360
phenyl	CC(Cc1ccccc1)CC(F)(F)F	CC([CH]c1ccccc1)CC(F)(F)F + [H]	372
ethynyl	C#CCC(C)CC(F)(F)F	C#C[CH]C(C)CC(F)(F)F + [H]	377
formyl	CC(CC=O)CC(F)(F)F	CC([CH]C=O)CC(F)(F)F + [H]	381
dimethylamino	CC(CN(C)C)CC(F)(F)F	CC([CH]N(C)C)CC(F)(F)F + [H]	387
amino	CC(CN)CC(F)(F)F	CC([CH]N)CC(F)(F)F + [H]	388
methylthio	CSCC(C)CC(F)(F)F	CS[CH]C(C)CC(F)(F)F + [H]	388
mercapto	CC(CS)CC(F)(F)F	CC([CH]S)CC(F)(F)F + [H]	396
methoxycarbonyl	COC(=O)CC(C)CC(F)(F)F	COC(=O)[CH]C(C)CC(F)(F)F + [H]	397
methoxy	COCC(C)CC(F)(F)F	CO[CH]C(C)CC(F)(F)F + [H]	399
cyclopropyl	CC(CC1CC1)CC(F)(F)F	CC([CH]C1CC1)CC(F)(F)F + [H]	406
tert-butyl	CC(CC(C)(C)C)CC(F)(F)F	CC([CH]C(C)(C)C)CC(F)(F)F + [H]	407
nitro	CC(C[N+](=O)[O-])CC(F)(F)F	CC([CH][N+](=O)[O-])CC(F)(F)F + [H]	408
chloro	CC(CCl)CC(F)(F)F	CC([CH]Cl)CC(F)(F)F + [H]	410
acetoxy	CC(=O)OCC(C)CC(F)(F)F	CC(=O)O[CH]C(C)CC(F)(F)F + [H]	413
aminomethyl	CC(CCN)CC(F)(F)F	CC([CH]CN)CC(F)(F)F + [H]	415
benzyl	CC(CCc1ccccc1)CC(F)(F)F	CC([CH]Cc1ccccc1)CC(F)(F)F + [H]	416
isopropyl	CC(C)CC(C)CC(F)(F)F	CC(C)[CH]C(C)CC(F)(F)F + [H]	416
trifluoromethyl	CC(CC(F)(F)F)CC(F)(F)F	CC([CH]C(F)(F)F)CC(F)(F)F + [H]	427
H	CC(C)CC(F)(F)F	[CH2]C(C)CC(F)(F)F + [H]	427

substituent	molecule	product	bond dissociation enthalpy (kJ/mol)
aminomethyl	CC(C)CC(O)CCN	CC(C)[CH]C(O)CCN + [H]	413
carboxy	CC(C)CC(O)CC(=O)O	CC(C)[CH]C(O)CC(=O)O + [H]	414
carbamoyl	CC(C)CC(O)CC(N)=O	CC(C)[CH]C(O)CC(N)=O + [H]	416
acetamido	CC(=O)NCC(O)CC(C)C	CC(=O)NCC(O)[CH]C(C)C + [H]	416
vinyl	C=CCC(O)CC(C)C	C=CCC(O)[CH]C(C)C + [H]	417
bromo	CC(C)CC(O)CBr	CC(C)[CH]C(O)CBr + [H]	417
H	CC(C)CC(C)O	CC(C)[CH]C(C)O + [H]	418
acetyl	CC(=O)CC(O)CC(C)C	CC(=O)CC(O)[CH]C(C)C + [H]	420
cyclopropyl	CC(C)CC(O)CC1CC1	CC(C)[CH]C(O)CC1CC1 + [H]	420
phenyl	CC(C)CC(O)Cc1ccccc1	CC(C)[CH]C(O)Cc1ccccc1 + [H]	420
hydroxymethyl	CC(C)CC(O)CCO	CC(C)[CH]C(O)CCO + [H]	420
methoxy	COCC(O)CC(C)C	COCC(O)[CH]C(C)C + [H]	420
ethynyl	C#CCC(O)CC(C)C	C#CCC(O)[CH]C(C)C + [H]	420
methoxycarbonyl	COC(=O)CC(O)CC(C)C	COC(=O)CC(O)[CH]C(C)C + [H]	420
amino	CC(C)CC(O)CN	CC(C)[CH]C(O)CN + [H]	420
chloro	CC(C)CC(O)CCl	CC(C)[CH]C(O)CCl + [H]	420
cyano	CC(C)CC(O)CC#N	CC(C)[CH]C(O)CC#N + [H]	421
dimethylamino	CC(C)CC(O)CN(C)C	CC(C)[CH]C(O)CN(C)C + [H]	421
methylsulfonyl	CC(C)CC(O)CS(C)(=O)=O	CC(C)[CH]C(O)CS(C)(=O)=O + [H]	421
methylthio	CSCC(O)CC(C)C	CSCC(O)[CH]C(C)C + [H]	422